# Calculated bonds broken and formed (gas phase, 298.15 K, bond dissociation enthalpies in kJ/mol, ±2 kJ/mol)

CCc1cccc(N)c1 + F (hydrogen fluoride) → CF (fluoromethane) + Cc1cccc(N)c1; broken C-C in CCc1cccc(N)c1 324.3, F-H in F (hydrogen fluoride) 570.3; formed C-F in CF (fluoromethane) 461.5, C-H in Cc1cccc(N)c1 374.8; ΔH 894.6 - 836.3 = 58.3 kJ/mol

CCc1cccc(O)c1 + N (ammonia) → CCc1cccc(N)c1 + O (water); broken C-O in CCc1cccc(O)c1 465.7, N-H in N (ammonia) 448.6; formed C-N in CCc1cccc(N)c1 434.4, O-H in O (water) 496.4; ΔH 914.3 - 930.8 = -16.5 kJ/mol

CCc1cccc(OC(C)=O)c1 + BrBr (bromine) → Br (hydrogen bromide) + CC(=O)Oc1cccc(CCBr)c1; broken H-C in CCc1cccc(OC(C)=O)c1 425.9, Br-Br in BrBr (bromine) 192.5; formed H-Br in Br (hydrogen bromide) 364.7, C-Br in CC(=O)Oc1cccc(CCBr)c1 300.4; ΔH 618.4 - 665.1 = -46.7 kJ/mol

CCc1cccc(P(C)C)c1 + [H][H] (hydrogen) → C (methane) + Cc1cccc(P(C)C)c1; broken C-C in CCc1cccc(P(C)C)c1 324.3, H-H in [H][H] (hydrogen) 435.4; formed C-H in C (methane) 438.0, C-H in Cc1cccc(P(C)C)c1 374.6; ΔH 759.7 - 812.6 = -52.9 kJ/mol